Geometry (computed, gas phase, Å, at the energy minimum):

50
C14H30N2O3Si
H 0.44 2.68 -1.42
N 0.15 1.81 -0.98
C 3.53 0.41 -0.94
Si -2.08 -2.00 -0.48
H -1.36 2.97 -0.16
H -3.85 -3.67 0.02
C -4.25 -0.31 0.51
C -3.07 -3.56 -0.74
C 3.28 1.17 2.74
H 0.94 0.16 -0.06
C -2.64 0.84 -0.76
H -0.31 2.20 1.06
H -0.02 -2.58 -1.75
C -0.80 2.06 0.09
H -3.75 -0.37 1.48
H -1.99 -2.18 1.99
C -1.26 -2.08 1.19
H -0.59 -2.94 1.24
C 3.40 1.24 0.36
H 2.27 1.56 2.71
H -0.35 -0.84 -1.82
H -1.27 -1.96 -2.83
H -5.10 -0.99 0.50
H 4.12 2.07 0.40
C -3.27 -0.55 -0.64
N 3.55 0.40 1.54
H 5.00 -0.74 2.50
H 3.56 -0.65 -0.68
H 4.43 0.65 -1.50
H -3.86 -0.71 -1.55
H 2.37 1.61 -2.33
H -4.33 2.03 -1.43
H -2.44 -4.45 -0.69
H -3.56 -3.56 -1.72
H 5.13 -0.75 0.74
C -0.81 -1.83 -1.85
C 4.90 -0.13 1.61
H 3.98 2.01 2.86
C 1.29 1.06 -0.58
H -3.54 2.66 0.04
H -2.18 1.02 -1.73
H -0.67 -1.18 1.39
H 1.90 -0.10 -2.32
O -1.66 0.97 0.27
C 2.25 0.72 -1.70
C -3.84 1.75 -0.49
H 3.37 0.52 3.61
O -4.76 1.02 0.31
H 5.66 0.68 1.66
O 2.12 1.82 0.33
SMILES: CN(C)[C@H]1CC[C@H](NCO[C@@H]2COC[C@@H]2[Si](C)(C)C)O1

27
C7H13F2N3OS
C -0.64 -0.15 0.70
N -1.71 -0.36 1.63
H 1.82 0.91 -3.57
C 1.64 -0.50 0.36
N -0.62 1.24 0.33
H 1.40 -1.11 -0.52
H -0.82 -2.08 2.23
H 2.26 1.51 0.79
F -2.15 -2.77 0.15
H 0.63 2.67 -0.48
O 0.58 -0.58 1.31
H -1.61 0.27 2.42
H -0.59 1.80 1.17
H 1.73 2.56 -2.92
C 1.85 0.96 -0.06
H -0.81 -0.76 -0.18
C 0.53 1.58 -0.52
C 1.66 1.50 -2.67
H 2.53 -0.91 0.82
H 0.13 0.11 -2.05
F -2.70 -3.69 2.04
C 0.34 1.18 -1.98
S 2.98 1.10 -1.47
H -0.49 1.72 -2.43
N -1.74 -1.67 2.16
H -3.59 -2.04 1.31
C -2.61 -2.49 1.42
SMILES: FC(F)NN[C@H]1N[C@@H]2CCS[C@@H]2CO1

26
C11H12F2O
C -0.64 0.09 -0.18
F 2.28 0.52 0.42
C -0.07 2.77 -0.90
H 0.21 2.05 -2.88
C -0.52 -1.35 0.20
C -0.37 1.80 -1.99
H -1.31 -3.48 2.42
H 0.70 -2.41 -1.25
H 0.35 3.18 1.11
H 0.01 3.82 -1.17
C -0.11 -3.52 0.54
H 0.24 -4.53 0.44
H 1.28 -0.51 1.79
C -0.00 1.01 0.88
C 0.11 2.43 0.38
C -0.08 0.36 -1.57
H -1.70 0.34 -0.20
F 1.77 1.32 2.39
H -0.53 -0.34 -2.29
C 1.33 0.50 1.39
H -1.42 1.90 -2.28
C 0.13 -2.41 -0.34
H 1.00 0.19 -1.57
C -0.88 -3.04 1.55
O -1.14 -1.71 1.36
H -0.65 1.00 1.76
SMILES: FC(F)[C@H]1C=CCC[C@H]1c1ccco1

22
C7H10F3OP
H -0.50 1.71 1.97
H 1.32 1.45 -1.96
P -1.51 -0.54 1.90
H 0.91 -0.40 1.34
H 0.56 -1.37 2.78
H 0.04 -1.27 -1.37
H -0.79 1.02 3.58
H -2.14 1.68 2.65
O -0.66 1.83 -0.48
C 0.22 -1.14 1.77
C 0.18 -0.20 -1.34
C 2.19 -0.38 -2.79
C -1.90 -0.10 0.12
F 2.18 0.01 -4.07
H 0.27 -2.06 1.19
C -1.20 1.13 2.58
H -2.15 -1.03 -0.39
F 3.42 -0.18 -2.32
H -2.79 0.53 0.16
C 1.18 0.38 -1.99
F 1.96 -1.70 -2.78
C -0.80 0.63 -0.57
SMILES: CP(C)CC(=O)/C=C/C(F)(F)F

31
C10H15N3O3
O 1.38 -1.66 -1.42
C -0.65 0.94 -3.12
H -0.98 2.57 -1.11
H 0.65 -1.00 3.16
C -0.23 0.59 -0.75
H -1.97 -1.34 -2.81
H -2.69 -0.10 -1.75
H 0.73 -1.16 -1.98
H 0.26 1.52 -3.16
C -0.52 1.90 -0.40
N -0.58 -0.00 -2.00
O 0.37 -3.74 -0.34
C 0.53 2.25 3.08
O -0.57 -2.58 1.33
C 0.30 1.63 1.73
H 0.02 3.21 3.11
H -1.51 1.62 -3.04
N -0.26 2.42 0.81
H 2.03 0.10 3.13
C 0.13 -2.63 0.35
C 0.69 0.31 1.47
C 1.38 -0.52 2.52
C -1.83 -0.77 -1.90
H -0.76 0.37 -4.04
H 1.59 2.41 3.26
H 0.94 -3.49 -1.09
C 0.42 -0.20 0.21
H 0.15 1.61 3.87
H 1.97 -1.30 2.05
H -1.78 -1.45 -1.05
N 0.81 -1.52 -0.14
SMILES: Cc1ncc(N(C)C)c(N(O)C(=O)O)c1C

47
C13H23ClN2O4P2S2
C -1.19 2.75 -0.94
H 0.71 -0.56 -1.33
H -3.57 -1.27 0.64
C 1.99 -3.22 -0.29
N -1.81 4.56 -2.47
C 1.79 -0.59 -1.42
H 1.89 3.42 0.35
H -1.21 4.35 -3.26
O 0.23 -5.11 -0.27
C 0.97 2.89 0.14
H -2.58 2.56 -2.54
C 0.78 1.62 0.68
C -0.30 -3.24 -1.97
H 0.10 4.44 -1.08
C 1.74 -0.94 1.47
H 0.66 -1.08 1.36
S 0.27 -3.68 -0.36
C -1.27 1.49 -0.34
H 0.17 0.62 3.31
P 2.06 0.86 1.76
H 2.44 -3.62 -1.20
H -3.13 3.55 -1.22
C 1.15 1.10 3.35
S -2.62 0.37 -0.67
H -1.30 -3.69 -2.04
H -2.60 5.06 -2.84
O -0.47 -2.90 0.61
C -2.26 3.32 -1.83
H 1.73 0.70 4.18
C -2.74 -0.61 0.83
P 2.63 -1.49 -0.05
H -1.81 -1.16 0.96
O -2.20 -0.54 -1.69
H 2.10 -2.82 2.50
H 1.73 -1.49 3.57
H 2.17 0.43 -1.44
H 2.08 -1.06 -2.36
O -3.83 1.11 -0.84
H 0.35 -3.70 -2.71
H 2.36 -3.83 0.53
C -0.02 3.45 -0.65
Cl -3.08 0.39 2.24
H 1.02 2.17 3.51
H 3.33 -1.59 2.82
H -0.37 -2.17 -2.08
N -0.35 0.93 0.43
C 2.26 -1.75 2.66
SMILES: C[C@H]([P@](C)CS(C)(=O)=O)[P@](C)c1ccc(CN)c(S(=O)(=O)CCl)n1